**Computed reaction enthalpies from bond strengths (isolated molecules, 298.15 K, bond dissociation enthalpies in kcal/mol, from a machine-learned potential, ±0.6 kcal/mol)**

Brc1cc(Cc2ccccc2)on1 + O (water) → OCc1cc(Br)no1 + c1ccccc1 (benzene): ΔH 17.7 kcal/mol
  broken: C-C in Brc1cc(Cc2ccccc2)on1 91.1, O-H in O (water) 118.6
  formed: C-O in OCc1cc(Br)no1 79.4, C-H in c1ccccc1 (benzene) 112.6

C#Cc1cc(-c2ccccc2)no1 + C (methane) → Cc1ccccc1 (toluene) + C#Cc1ccno1: ΔH 8.2 kcal/mol
  broken: C-C in C#Cc1cc(-c2ccccc2)no1 123.6, C-H in C (methane) 104.7
  formed: C-C in Cc1ccccc1 (toluene) 103.0, C-H in C#Cc1ccno1 117.1